Heats of reaction (calculated, gas phase, 298.15 K, machine-learned potential, ±0.03 eV)

| reaction | type | heat of reaction (eV) | Gibbs energy of reaction (eV) |
| --- | --- | --- | --- |
| C=Cc1cc(S(C)(=O)=O)ccn1 + Cl -> CS(=O)(=O)c1ccnc(CCCl)c1 | addition of hydrogen chloride to the C=C bond | -0.593 | -0.124 |
| C=Cc1cc(S)ccn1 + O[N+](=O)[O-] -> C=Cc1cc(S)c([N+](=O)[O-])cn1 + O | nitration of the aromatic ring with nitric acid | -1.146 | -1.068 |
| C=Cc1cc(SC)ccn1 + C=CC=C -> CSc1ccnc(C2CC=CCC2)c1 | Diels-Alder reaction with 1,3-butadiene | -1.649 | -1.010 |
| C=Cc1cc([N+](=O)[O-])ccn1 + Br -> CC(Br)c1cc([N+](=O)[O-])ccn1 | addition of hydrogen bromide to the C=C bond | -0.669 | -0.201 |